Electron affinities of radicals (computed, gas phase, 298.15 K, machine-learned potential, ±0.02 eV)

radical,anion,electron affinity (eV)
CC#CCN=C([CH]C(N)=O)OC,CC#CCN=C([CH-]C(N)=O)OC,2.283
C=CCCN=C(C[S])OC,C=CCCN=C(C[S-])OC,2.476
C=CCCN=C([CH]C=O)OC,C=CCCN=C([CH-]C=O)OC,2.579
CC#CCN=C(CC([NH])=O)OC,CC#CCN=C(CC([NH-])=O)OC,3.163